## Bonds broken and formed, computed (isolated molecules, 298.15 K, bond dissociation enthalpies in kcal/mol, machine-learned potential, ±0.5 kcal/mol)

C[Si](C)(C)C(O)CCN + F -> C[Si](C)(C)C(O)CF + CN
Broken: C-C in C[Si](C)(C)C(O)CCN 82.2, F-H in F 136.3
Formed: C-F in C[Si](C)(C)C(O)CF 111.6, C-H in CN 92.7
ΔH = 218.5 - 204.3 = 14.2 kcal/mol

COc1cnccc1SC + C -> CSC + COc1cccnc1
Broken: S-C in COc1cnccc1SC 84.6, C-H in C 104.7
Formed: S-C in CSC 72.8, C-H in COc1cccnc1 112.0
ΔH = 189.3 - 184.8 = 4.5 kcal/mol

CCC(N)C(=O)NCO + BrBr -> NC(CCBr)C(=O)NCO + Br
Broken: C-H in CCC(N)C(=O)NCO 100.7, Br-Br in BrBr 46.0
Formed: C-Br in NC(CCBr)C(=O)NCO 70.3, H-Br in Br 87.2
ΔH = 146.7 - 157.5 = -10.8 kcal/mol

NC(O)COc1ccccc1 + Cl -> ClCOc1ccccc1 + NCO
Broken: C-C in NC(O)COc1ccccc1 86.4, Cl-H in Cl 103.0
Formed: C-Cl in ClCOc1ccccc1 82.5, C-H in NCO 94.6
ΔH = 189.4 - 177.1 = 12.3 kcal/mol